Conformers of NC(=O)/C=C/C(=O)OCc1cccs1 (computed, isolated molecules, atoms numbered as in the SMILES, hydrogens last, machine-learned potential, ±0.4 kJ/mol):

conformer,shape,ΔE (kJ/mol)
1,H15-N1-C2-O3 179°; N1-C2-C4-C5 -179°; C4-C5-C6-O7 0°; C5-C6-O8-C9 178°; C6-O8-C9-C10 -83°,0.0
2,H15-N1-C2-O3 -172°; N1-C2-C4-C5 -178°; C4-C5-C6-O7 -174°; C5-C6-O8-C9 -176°; C6-O8-C9-C10 82°,3.0
3,H15-N1-C2-O3 177°; N1-C2-C4-C5 178°; C4-C5-C6-O7 0°; C5-C6-O8-C9 180°; C6-O8-C9-C10 179°,3.2
4,H15-N1-C2-O3 -178°; N1-C2-C4-C5 178°; C4-C5-C6-O7 179°; C5-C6-O8-C9 -180°; C6-O8-C9-C10 179°,5.4